Conformers (calculated, isolated molecules, atoms numbered as in the SMILES, hydrogens last, from a machine-learned potential, ±0.4 kJ/mol):

C[P@](CC#C[C@H]1CO[C@@H](C(F)(F)F)C1)[C@]12CCC[C@H]1NCNC2:

| conformer | shape | relative energy (kJ/mol) |
| --- | --- | --- |
| 1 | C1-P2-C3-C4 171°; O8-C9-C10-F11 -61°; C1-P2-C15-C16 -89°; P2 on C15 equatorial; C16 on C15 axial; C18 on C19 equatorial | 0.0 |
| 2 | C1-P2-C3-C4 -53°; O8-C9-C10-F11 60°; C1-P2-C15-C16 -100°; P2 on C15 equatorial; C16 on C15 axial; C18 on C19 equatorial | 1.9 |
| 3 | C1-P2-C3-C4 64°; O8-C9-C10-F11 60°; C1-P2-C15-C16 27°; P2 on C15 equatorial; C16 on C15 axial; C18 on C19 equatorial | 6.7 |
| 4 | C1-P2-C3-C4 -55°; O8-C9-C10-F11 -176°; C1-P2-C15-C16 -98°; P2 on C15 equatorial; C16 on C15 axial; C18 on C19 equatorial | 8.5 |

C[P@](CC#C/C=N/C1([N+](=O)[O-])OCCCO1)c1cnc(CO)o1:

| conformer | shape | relative energy (kJ/mol) |
| --- | --- | --- |
| 1 | C1-P2-C3-C4 -168°; C6-N7-C8-N9 89°; N7-C8-N9-O10 101°; C1-P2-C17-C18 -133°; N19-C20-C21-O22 2°; N7 on C8 equatorial; N9 on C8 axial; hydrogen bond O22-H···N19 2.15 Å | 0.0 |
| 2 | C1-P2-C3-C4 -134°; C6-N7-C8-N9 -89°; N7-C8-N9-O10 -123°; C1-P2-C17-C18 -138°; N19-C20-C21-O22 4°; hydrogen bond O22-H···N19 2.16 Å | 1.4 |
| 3 | C1-P2-C3-C4 -51°; C6-N7-C8-N9 -93°; N7-C8-N9-O10 -121°; C1-P2-C17-C18 -147°; N19-C20-C21-O22 13°; hydrogen bond O22-H···N19 2.19 Å | 3.3 |
| 4 | C1-P2-C3-C4 67°; C6-N7-C8-N9 175°; N7-C8-N9-O10 -88°; C1-P2-C17-C18 -132°; N19-C20-C21-O22 0°; N7 on C8 equatorial; N9 on C8 axial; hydrogen bond O22-H···N19 2.15 Å | 5.0 |
| 5 | C1-P2-C3-C4 70°; C6-N7-C8-N9 -90°; N7-C8-N9-O10 -101°; C1-P2-C17-C18 -4°; N19-C20-C21-O22 127°; N7 on C8 equatorial; N9 on C8 axial | 9.3 |

C[P@](CC#CS(=O)(=O)[C@]12CCCCCC[C@@H]1CNC2)n1ncnn1:

| conformer | shape | relative energy (kJ/mol) |
| --- | --- | --- |
| 1 | C1-P2-C3-C4 70°; C5-S6-C9-C10 -62°; C1-P2-N20-N21 -130° | 0.0 |
| 2 | C1-P2-C3-C4 -57°; C5-S6-C9-C10 -175°; C1-P2-N20-N21 171° | 0.8 |
| 3 | C1-P2-C3-C4 70°; C5-S6-C9-C10 -67°; C1-P2-N20-N21 -137° | 1.2 |
| 4 | C1-P2-C3-C4 -53°; C5-S6-C9-C10 -62°; C1-P2-N20-N21 11° | 1.7 |
| 5 | C1-P2-C3-C4 70°; C5-S6-C9-C10 -62°; C1-P2-N20-N21 -130° | 3.6 |

C[P@](CC#Cc1ncnc(C(F)F)n1)c1ncsn1:

| conformer | shape | relative energy (kJ/mol) |
| --- | --- | --- |
| 1 | C1-P2-C3-C4 -53°; N9-C10-C11-F12 -60°; C1-P2-C15-N16 159° | 0.0 |
| 2 | C1-P2-C3-C4 -51°; N9-C10-C11-F12 -63°; C1-P2-C15-N16 160° | 0.5 |
| 3 | C1-P2-C3-C4 -52°; N9-C10-C11-F12 -60°; C1-P2-C15-N16 160° | 0.9 |
| 4 | C1-P2-C3-C4 -48°; N9-C10-C11-F12 -60°; C1-P2-C15-N16 -32° | 3.4 |
| 5 | C1-P2-C3-C4 -48°; N9-C10-C11-F12 -61°; C1-P2-C15-N16 -32° | 3.5 |

C[P@](CC#N)[C@@](Br)(C=O)[C@](F)(C#N)c1nnno1:

| conformer | shape | relative energy (kJ/mol) |
| --- | --- | --- |
| 1 | C1-P2-C3-C4 -35°; C1-P2-C6-Br7 -39°; P2-C6-C8-O9 97°; P2-C6-C10-F11 174°; C6-C10-C14-N15 55° | 0.0 |
| 2 | C1-P2-C3-C4 -48°; C1-P2-C6-Br7 -80°; P2-C6-C8-O9 -83°; P2-C6-C10-F11 -71°; C6-C10-C14-N15 -89° | 2.2 |
| 3 | C1-P2-C3-C4 -47°; C1-P2-C6-Br7 -73°; P2-C6-C8-O9 135°; P2-C6-C10-F11 -74°; C6-C10-C14-N15 -98° | 4.5 |
| 4 | C1-P2-C3-C4 -57°; C1-P2-C6-Br7 18°; P2-C6-C8-O9 40°; P2-C6-C10-F11 58°; C6-C10-C14-N15 50° | 6.5 |
| 5 | C1-P2-C3-C4 64°; C1-P2-C6-Br7 -71°; P2-C6-C8-O9 9°; P2-C6-C10-F11 -78°; C6-C10-C14-N15 -102° | 7.1 |

C[P@](CC#N)[C@@](Br)(C=O)[C@@](F)(C#N)c1nnno1:

| conformer | shape | relative energy (kJ/mol) |
| --- | --- | --- |
| 1 | C1-P2-C3-C4 60°; C1-P2-C6-Br7 49°; P2-C6-C8-O9 -12°; P2-C6-C10-F11 65°; C6-C10-C14-N15 -67° | 0.0 |
| 2 | C1-P2-C3-C4 61°; C1-P2-C6-Br7 52°; P2-C6-C8-O9 -9°; P2-C6-C10-F11 69°; C6-C10-C14-N15 115° | 1.2 |
| 3 | C1-P2-C3-C4 -47°; C1-P2-C6-Br7 -78°; P2-C6-C8-O9 -84°; P2-C6-C10-F11 -72°; C6-C10-C14-N15 55° | 1.3 |
| 4 | C1-P2-C3-C4 -24°; C1-P2-C6-Br7 54°; P2-C6-C8-O9 -11°; P2-C6-C10-F11 67°; C6-C10-C14-N15 -70° | 3.4 |
| 5 | C1-P2-C3-C4 -46°; C1-P2-C6-Br7 -71°; P2-C6-C8-O9 129°; P2-C6-C10-F11 161°; C6-C10-C14-N15 -96° | 4.3 |